Deprotonation enthalpies, computed (isolated molecules, 298.15 K, from a machine-learned potential, ±3 kJ/mol):

**CC(C)C1CCNO1**

| ion formed | atom | deprotonation enthalpy (kJ/mol) |
| --- | --- | --- |
| CC(C)C1CC[N-]O1 | N | 1605.6 |

**CC(=O)Nc1ccc2nc(S(C)(=O)=O)[nH]c2c1**

| ion formed | atom | deprotonation enthalpy (kJ/mol) |
| --- | --- | --- |
| CC(=O)Nc1ccc2nc(S(C)(=O)=O)[n-]c2c1 | N | 1356.2 |
| CC(=O)[N-]c1ccc2nc(S(C)(=O)=O)[nH]c2c1 | N | 1419.8 |
| [CH2-]S(=O)(=O)c1nc2ccc(NC(C)=O)cc2[nH]1 | C | 1485.9 |
| [CH2-]C(=O)Nc1ccc2nc(S(C)(=O)=O)[nH]c2c1 | C | 1505.5 |

**CSc1ccc2c(S(C)(=O)=O)c[nH]c2c1**

| ion formed | atom | deprotonation enthalpy (kJ/mol) |
| --- | --- | --- |
| CSc1ccc2c(S(C)(=O)=O)c[n-]c2c1 | N | 1371.4 |
| [CH2-]S(=O)(=O)c1c[nH]c2cc(SC)ccc12 | C | 1524.8 |